Geometry, calculated (gas phase, Å, at the energy minimum):

CCC[C@H]1C[C@H](C(C)=O)SC[C@@H]1NOC(=O)c1ncns1, C13H19N3O3S2

Rotational constants (GHz): 0.384, 0.127, 0.108

40
C13H19N3O3S2
C 3.0807 -2.4887 -2.8542
C 2.8727 -1.5103 -1.7065
C 1.4359 -1.0039 -1.6582
C 1.1071 -0.1380 -0.4385
C 1.9775 1.1256 -0.4511
C 1.7228 2.1514 0.6446
C 2.1151 1.6799 2.0394
C 1.9983 2.6729 3.1675
O 2.4998 0.5464 2.2307
S 0.0035 2.7286 0.6444
C -0.7604 1.1041 0.7734
C -0.3893 0.1941 -0.3936
N -1.1029 -1.0874 -0.3201
O -2.5153 -0.7804 -0.3986
C -3.2107 -1.2346 0.6377
O -2.7496 -1.8053 1.5982
C -4.6605 -0.9597 0.4974
N -5.2406 -0.3017 -0.4749
C -6.5739 -0.2639 -0.2078
N -7.0379 -0.8385 0.8834
S -5.7663 -1.4941 1.6828
H 4.1098 -2.8421 -2.8972
H 2.4304 -3.3570 -2.7464
H 2.8476 -2.0182 -3.8099
H 3.5696 -0.6782 -1.8163
H 3.1152 -1.9953 -0.7573
H 1.2224 -0.4289 -2.5663
H 0.7627 -1.8608 -1.6727
H 1.3487 -0.7013 0.4687
H 1.8476 1.6278 -1.4134
H 3.0205 0.8167 -0.3792
H 2.3027 3.0554 0.4400
H 0.9730 2.6765 3.5355
H 2.6637 2.3732 3.9715
H 2.2251 3.6849 2.8367
H -1.8341 1.2883 0.7856
H -0.4832 0.6332 1.7208
H -0.6867 0.6724 -1.3297
H -0.9920 -1.4779 0.6186
H -7.2491 0.2348 -0.8852

C=CO[C@H](/C=C\[C@H]1CO1)S(C)(=O)=O, C8H12O4S

Rotational constants (GHz): 1.134, 0.446, 0.372

25
C8H12O4S
C -2.7962 -0.4528 -3.0686
C -1.6382 -0.3111 -2.4378
O -1.5780 -0.3857 -1.0661
C -0.3142 -0.2359 -0.4786
C -0.3520 -0.8839 0.8654
C 0.7096 -1.2923 1.5644
C 2.1176 -1.1859 1.1535
C 3.1466 -0.9006 2.1541
O 2.9688 -2.2260 1.6592
S 0.1070 1.5364 -0.3697
C -1.1715 2.1957 0.6500
O 1.3634 1.6339 0.3160
O -0.0362 2.0868 -1.6867
H -3.7155 -0.6148 -2.5272
H -2.8182 -0.4023 -4.1443
H -0.6985 -0.1262 -2.9387
H 0.4851 -0.6301 -1.1151
H -1.3478 -1.0062 1.2704
H 0.5522 -1.7541 2.5317
H 2.3307 -0.8934 0.1338
H 4.0550 -0.4052 1.8389
H 2.8499 -0.7534 3.1850
H -2.1291 1.9691 0.1897
H -1.0024 3.2696 0.6761
H -1.0883 1.7683 1.6447

COC(=O)COc1cccc(-c2ccccc2)c1, C15H14O3

Rotational constants (GHz): 0.620, 0.284, 0.219

32
C15H14O3
C 0.6759 -3.2533 -2.2331
O 1.6271 -2.2082 -1.9945
C 1.3339 -1.0516 -2.5839
O 0.3804 -0.8666 -3.2971
C 2.3732 0.0181 -2.2943
O 2.9967 -0.1042 -1.0419
C 2.2020 0.0620 0.0575
C 2.8194 -0.1659 1.2862
C 2.0852 -0.0180 2.4503
C 0.7427 0.3494 2.4049
C 0.1243 0.5824 1.1792
C -1.3013 0.9712 1.1064
C -2.1164 0.5123 0.0677
C -3.4553 0.8776 0.0014
C -4.0030 1.7090 0.9719
C -3.2011 2.1739 2.0085
C -1.8623 1.8086 2.0744
C 0.8665 0.4406 -0.0007
H 0.5867 -3.4452 -3.2987
H 1.0636 -4.1213 -1.7139
H -0.2959 -2.9704 -1.8367
H 3.1664 -0.0815 -3.0331
H 1.8949 0.9887 -2.4256
H 3.8590 -0.4581 1.3024
H 2.5590 -0.2015 3.4044
H 0.1717 0.4263 3.3191
H -1.7055 -0.1480 -0.6847
H -4.0715 0.5073 -0.8057
H -5.0447 1.9922 0.9205
H -3.6154 2.8286 2.7623
H -1.2396 2.1940 2.8700
H 0.3833 0.6515 -0.9431